# Conformers (computed, gas phase, atoms numbered as in the SMILES, hydrogens last, ±0.1 kcal/mol)

## C[C@H](CN(C)C)[C@@H]1SC[C@H]([N+](=O)[O-])[C@H]2CCC[C@@H](F)[C@@H]2S1

conformer,shape,ΔE (kcal/mol)
1,C1-C2-C3-N4 -179°; C2-C3-N4-C5 -73°; C1-C2-C7-S8 -151°; C9-C10-N11-O12 -76°; C10 on C14 equatorial; F19 on C18 equatorial; S21 on C20 equatorial,0.00
2,C1-C2-C3-N4 68°; C2-C3-N4-C5 -161°; C1-C2-C7-S8 -43°; C9-C10-N11-O12 125°; C10 on C14 equatorial; F19 on C18 equatorial; S21 on C20 equatorial,1.86
3,C1-C2-C3-N4 52°; C2-C3-N4-C5 -172°; C1-C2-C7-S8 -51°; C9-C10-N11-O12 121°; C10 on C14 equatorial; F19 on C18 equatorial; S21 on C20 equatorial,2.00
4,C1-C2-C3-N4 -83°; C2-C3-N4-C5 -161°; C1-C2-C7-S8 -175°; C9-C10-N11-O12 -75°; C10 on C14 equatorial; F19 on C18 equatorial; S21 on C20 equatorial,3.44
5,C1-C2-C3-N4 -175°; C2-C3-N4-C5 -68°; C1-C2-C7-S8 53°; C9-C10-N11-O12 140°; C10 on C14 equatorial; F19 on C18 equatorial; S21 on C20 equatorial,3.51

## C[C@H](CN(C)C)N(C[C@H]1CC[C@H](O)CC[C@@H]1CN)c1nsc(Cl)n1

conformer,shape,ΔE (kcal/mol)
1,C1-C2-C3-N4 179°; C2-C3-N4-C5 175°; C1-C2-N7-C8 67°; C2-N7-C8-C9 96°; N7-C8-C9-C10 52°,0.00
2,C1-C2-C3-N4 57°; C2-C3-N4-C5 -170°; C1-C2-N7-C8 71°; C2-N7-C8-C9 99°; N7-C8-C9-C10 66°,2.16
3,C1-C2-C3-N4 59°; C2-C3-N4-C5 69°; C1-C2-N7-C8 69°; C2-N7-C8-C9 103°; N7-C8-C9-C10 58°,2.73
4,C1-C2-C3-N4 178°; C2-C3-N4-C5 159°; C1-C2-N7-C8 67°; C2-N7-C8-C9 -136°; N7-C8-C9-C10 69°,2.84
5,C1-C2-C3-N4 97°; C2-C3-N4-C5 -61°; C1-C2-N7-C8 -89°; C2-N7-C8-C9 -120°; N7-C8-C9-C10 63°,5.53

## C[C@H](CN(C)C)N(C[C@H]1CC[C@@H](O)CC[C@@H]1CN)c1nsc(Cl)n1

conformer,shape,ΔE (kcal/mol)
1,C1-C2-C3-N4 76°; C2-C3-N4-C5 -157°; C1-C2-N7-C8 -93°; C2-N7-C8-C9 -110°; N7-C8-C9-C10 63°,0.00
2,C1-C2-C3-N4 67°; C2-C3-N4-C5 77°; C1-C2-N7-C8 58°; C2-N7-C8-C9 -121°; N7-C8-C9-C10 -69°,0.95
3,C1-C2-C3-N4 59°; C2-C3-N4-C5 -109°; C1-C2-N7-C8 57°; C2-N7-C8-C9 137°; N7-C8-C9-C10 174°,1.92
4,C1-C2-C3-N4 57°; C2-C3-N4-C5 69°; C1-C2-N7-C8 61°; C2-N7-C8-C9 -135°; N7-C8-C9-C10 48°,2.17
5,C1-C2-C3-N4 177°; C2-C3-N4-C5 159°; C1-C2-N7-C8 67°; C2-N7-C8-C9 -136°; N7-C8-C9-C10 67°,2.94

## C[C@H](CN(C)C)NNC(=O)c1ccc(Cl)cc1C(F)(F)F

conformer,shape,ΔE (kcal/mol)
1,C1-C2-C3-N4 -175°; C2-C3-N4-C5 -70°; C1-C2-N7-N8 -76°; C2-N7-N8-C9 -78°; N7-N8-C9-O10 0°; hydrogen bond N7-H···N4 2.28 Å,0.00
2,C1-C2-C3-N4 -175°; C2-C3-N4-C5 -70°; C1-C2-N7-N8 -74°; C2-N7-N8-C9 -80°; N7-N8-C9-O10 9°; hydrogen bond N7-H···N4 2.27 Å,0.70
3,C1-C2-C3-N4 -175°; C2-C3-N4-C5 -70°; C1-C2-N7-N8 -75°; C2-N7-N8-C9 -80°; N7-N8-C9-O10 6°; hydrogen bond N7-H···N4 2.27 Å,1.24
4,C1-C2-C3-N4 -179°; C2-C3-N4-C5 -76°; C1-C2-N7-N8 -69°; C2-N7-N8-C9 -66°; N7-N8-C9-O10 169°,3.23
5,C1-C2-C3-N4 -163°; C2-C3-N4-C5 177°; C1-C2-N7-N8 71°; C2-N7-N8-C9 -108°; N7-N8-C9-O10 8°,3.91

## C[C@H](CN(C)C)c1ccon1

conformer,shape,ΔE (kcal/mol)
1,C1-C2-C3-N4 54°; C2-C3-N4-C5 -172°; C1-C2-C7-C8 55°,0.00
2,C1-C2-C3-N4 170°; C2-C3-N4-C5 165°; C1-C2-C7-C8 -178°,0.23
3,C1-C2-C3-N4 56°; C2-C3-N4-C5 67°; C1-C2-C7-C8 -69°,0.58
4,C1-C2-C3-N4 154°; C2-C3-N4-C5 -171°; C1-C2-C7-C8 68°,1.36
5,C1-C2-C3-N4 -59°; C2-C3-N4-C5 105°; C1-C2-C7-C8 61°,1.42

## C[C@H](CN(C)C)c1nnc(OC(=O)c2ccc3n[nH]cc3c2)s1

conformer,shape,ΔE (kcal/mol)
1,C1-C2-C3-N4 179°; C2-C3-N4-C5 163°; C1-C2-C7-N8 54°; N9-C10-O11-C12 -179°; C10-O11-C12-O13 0°,0.00
2,C1-C2-C3-N4 55°; C2-C3-N4-C5 68°; C1-C2-C7-N8 -133°; N9-C10-O11-C12 179°; C10-O11-C12-O13 1°,0.51
3,C1-C2-C3-N4 56°; C2-C3-N4-C5 -170°; C1-C2-C7-N8 12°; N9-C10-O11-C12 -179°; C10-O11-C12-O13 -1°,0.59
4,C1-C2-C3-N4 -171°; C2-C3-N4-C5 -63°; C1-C2-C7-N8 -119°; N9-C10-O11-C12 101°; C10-O11-C12-O13 3°,1.67
5,C1-C2-C3-N4 179°; C2-C3-N4-C5 162°; C1-C2-C7-N8 54°; N9-C10-O11-C12 -103°; C10-O11-C12-O13 -2°,2.47